A distorted molecule: computed positions (Å), relaxed positions (Å), forces (eV/Å, ±0.009) and work on the way back, half of force times distance (eV); atoms in the order of the SMILES, hydrogens last

**COC(=O)[C@H]1N[C@H]1CO**

18
positions, relaxed positions, forces, work
C -2.270 -0.134 -2.038 -2.266 -0.143 -2.055 0.150 -0.441 -0.690 0.008
O -1.314 0.737 -1.415 -1.333 0.733 -1.407 -0.091 0.092 0.304 0.002
C -0.747 0.290 -0.284 -0.760 0.229 -0.312 -1.764 -4.087 -0.889 0.149
O -0.991 -0.875 0.131 -1.017 -0.878 0.113 0.405 2.693 -0.682 -0.003
C 0.175 1.223 0.257 0.199 1.193 0.271 1.316 -0.034 1.655 0.028
N 0.433 1.173 1.724 0.471 1.188 1.717 1.034 -0.067 -0.645 0.021
C 1.501 0.686 0.810 1.504 0.708 0.821 -0.524 1.322 0.289 0.015
C 1.923 -0.778 0.830 1.913 -0.760 0.845 -0.825 0.863 1.709 0.025
O 1.113 -1.544 1.689 1.122 -1.561 1.689 0.080 -0.381 0.117 0.004
H -3.070 -0.404 -1.344 -3.059 -0.421 -1.367 0.166 0.162 -0.140 0.001
H -2.642 0.412 -2.918 -2.659 0.424 -2.890 0.060 -0.094 0.603 0.007
H -1.791 -1.059 -2.410 -1.760 -1.040 -2.401 -0.114 0.472 0.422 0.005
H 0.139 2.198 -0.189 0.158 2.175 -0.177 0.092 0.247 0.060 -0.002
H 0.009 0.345 2.166 0.034 0.369 2.134 0.096 0.269 -0.561 0.013
H 2.325 1.408 0.659 2.331 1.396 0.693 -0.536 -0.472 0.247 0.005
H 1.934 -1.149 -0.140 1.934 -1.155 -0.175 -0.056 -0.831 -1.923 0.036
H 2.930 -0.841 1.213 2.927 -0.811 1.238 0.243 0.090 0.200 0.003
H 0.244 -1.658 1.273 0.260 -1.645 1.263 0.268 0.198 -0.076 0.004

Sum of the work: 0.322 eV. Energy above the relaxed shape: 0.322 eV